**Conformers, calculated (gas phase, atoms numbered as in the SMILES, hydrogens last, machine-learned potential, ±0.1 kcal/mol)**

CCN1C[C@H](S(C)(=O)=O)NCC[C@@H]1S(N)(=O)=O

conformer,shape,relative energy (kcal/mol)
1,C1-C2-N3-C4 148°; C4-C5-S6-C7 172°; C12-C13-S14-N15 -73°; C13-S14-N15-H35 131°,0.00
2,C1-C2-N3-C4 -72°; C4-C5-S6-C7 -75°; C12-C13-S14-N15 69°; C13-S14-N15-H35 112°,1.17
3,C1-C2-N3-C4 -60°; C4-C5-S6-C7 174°; C12-C13-S14-N15 172°; C13-S14-N15-H35 -120°; hydrogen bond N10-H···O16 2.12 Å,2.39
4,C1-C2-N3-C4 -72°; C4-C5-S6-C7 69°; C12-C13-S14-N15 70°; C13-S14-N15-H35 113°,2.47
5,C1-C2-N3-C4 149°; C4-C5-S6-C7 78°; C12-C13-S14-N15 -71°; C13-S14-N15-H35 -108°,3.03

CC(=O)O[C@H](C#N)CP(C)C

conformer,shape,relative energy (kcal/mol)
1,C1-C2-O4-C5 -174°; C2-O4-C5-C6 -136°; O4-C5-C8-P9 -59°; C5-C8-P9-C10 -176°,0.00
2,C1-C2-O4-C5 180°; C2-O4-C5-C6 -78°; O4-C5-C8-P9 -61°; C5-C8-P9-C10 -167°,0.56
3,C1-C2-O4-C5 -179°; C2-O4-C5-C6 -154°; O4-C5-C8-P9 -179°; C5-C8-P9-C10 165°,0.58
4,C1-C2-O4-C5 -174°; C2-O4-C5-C6 -165°; O4-C5-C8-P9 32°; C5-C8-P9-C10 172°,1.12
5,C1-C2-O4-C5 -180°; C2-O4-C5-C6 -154°; O4-C5-C8-P9 57°; C5-C8-P9-C10 175°,1.54